Computed conformers (isolated molecules, atoms numbered as in the SMILES, hydrogens last, from a machine-learned potential, ±0.4 kJ/mol)

**O=C1C[C@H](B(O)O)C(=O)O1**

conformer	shape	relative energy (kJ/mol)
1	C3-C4-B5-O6 -154°; C4-B5-O6-H14 6°; C4-B5-O7-H15 179°; hydrogen bond O6-H···O9 2.07 Å	0.00
2	C3-C4-B5-O6 -150°; C4-B5-O6-H14 4°; C4-B5-O7-H15 -1°; hydrogen bond O6-H···O9 2.04 Å	17.51
3	C3-C4-B5-O6 -38°; C4-B5-O6-H14 -178°; C4-B5-O7-H15 176°	27.19
4	C3-C4-B5-O6 -38°; C4-B5-O6-H14 -178°; C4-B5-O7-H15 177°	27.28

**O=C1C[C@H](C(F)F)C(=O)O1**

conformer	shape	relative energy (kJ/mol)
1	C3-C4-C5-F6 65°	0.00
2	C3-C4-C5-F6 168°	10.41
3	C3-C4-C5-F6 -58°	11.61

**O=C1C[C@H](CF)C(=O)O1**

conformer	shape	relative energy (kJ/mol)
1	C3-C4-C5-F6 -52°	0.00
2	C3-C4-C5-F6 64°	2.64
3	C3-C4-C5-F6 -178°	12.87
4	C3-C4-C5-F6 167°	13.13

**O=C1C[C@H](CO)C(=O)O1**

conformer	shape	relative energy (kJ/mol)
1	C3-C4-C5-O6 177°; C4-C5-O6-H15 56°; hydrogen bond O6-H···O8 2.17 Å	0.00
2	C3-C4-C5-O6 -51°; C4-C5-O6-H15 -158°	1.70
3	C3-C4-C5-O6 63°; C4-C5-O6-H15 178°	5.34
4	C3-C4-C5-O6 161°; C4-C5-O6-H15 156°	17.47

**O=C1C[C@H](F)C(=O)O1**

conformer	shape	relative energy (kJ/mol)
1	differs in other angles	0.00
2	differs in other angles	1.72

**O=C1C[C@H](OC(F)(F)F)C(=O)O1**

conformer	shape	relative energy (kJ/mol)
1	C3-C4-O5-C6 89°; C4-O5-C6-F7 -178°	0.00
2	C3-C4-O5-C6 133°; C4-O5-C6-F7 58°	1.02
3	C3-C4-O5-C6 -74°; C4-O5-C6-F7 15°	13.19